**Computed reaction thermochemistry (isolated molecules, 298.15 K, ±0.03 eV)**

reaction	type	reaction enthalpy (eV)	ΔG (eV)
C=CC1CN(C(C)C)C2OCCCC12O -> C=CC1=C2CCCOC2N(C(C)C)C1 + O	loss of water	0.353	-0.163
C=CC1CN(C(C)C)C2OCCCC12O + BrBr -> CC(C)N1CC(C(Br)CBr)C2(O)CCCOC12	addition of bromine to the C=C bond	-1.312	-0.777
C=CC1CNCO1 + Cl -> ClCCC1CNCO1	addition of hydrogen chloride to the C=C bond	-0.672	-0.220
C=CC1CNCO1 + BrBr -> BrCC(Br)C1CNCO1	addition of bromine to the C=C bond	-1.263	-0.774
C=CC1CNCSC1 + O -> CC(O)C1CNCSC1	addition of water to the C=C bond	-0.485	0.008
C=CC1CNCSC1 + Br -> BrCCC1CNCSC1	addition of hydrogen bromide to the C=C bond	-0.723	-0.244
C=CC1CNSC1C + Cl -> CC1SNCC1CCCl	addition of hydrogen chloride to the C=C bond	-0.608	-0.166
C=CC1CNSC1C + O -> CC1SNCC1CCO	addition of water to the C=C bond	-0.319	0.135
C=CC1COCC(C#N)C1Cc1ccsn1 + O -> N#CC1COCC(CCO)C1Cc1ccsn1	addition of water to the C=C bond	-0.265	0.244
C=CC1COCC(C#N)C1Cc1ccsn1 + [H][H] -> CCC1COCC(C#N)C1Cc1ccsn1	hydrogenation of the C=C bond	-1.221	-0.842
C=CC1COCC1C#N + Cl -> N#CC1COCC1CCCl	addition of hydrogen chloride to the C=C bond	-0.627	-0.150
C=CC1COCC1C#N + Br -> N#CC1COCC1CCBr	addition of hydrogen bromide to the C=C bond	-0.750	-0.271